## Computed enthalpies of isomers of C8H12O4 (isolated molecules, 298.15 K, ±0.9 kJ/mol)

isomer: relative enthalpy (kJ/mol)
C=C[C@H](OC)O/C=C/CC(=O)O: 3.8
C=C[C@H](OC)O/C=C\CC(=O)O: 0.0